Geometry (computed, isolated molecules, Å, at the energy minimum)

28
C8H17NO2
H 0.552 -2.607 0.424
C 0.310 0.929 -2.807
H 1.768 -0.595 1.452
C -1.159 0.963 -2.409
C -0.055 -1.960 3.029
H 2.278 1.442 -2.116
N -0.266 1.824 0.469
C 0.561 0.854 0.472
O -1.584 2.253 -2.031
H -1.348 0.244 -1.604
H -0.552 -1.488 -0.369
H 0.591 -0.088 -3.090
H -0.849 -2.692 3.175
H -1.231 2.390 -1.138
H -1.246 -0.612 1.872
H -1.767 0.661 -3.261
H 0.886 0.490 2.529
C 0.812 -0.095 1.611
H 0.448 1.567 -3.682
C -0.380 -2.052 0.547
C 1.258 1.433 -1.739
H -1.190 -2.772 0.660
H 0.890 -2.502 2.956
O 1.312 0.555 -0.596
C -0.296 -1.144 1.767
H -0.011 -1.325 3.914
H -0.719 1.894 1.374
H 0.987 2.432 -1.408
SMILES: CC(C)CC(=N)OCCCO

33
C9H21NOSi
H 1.412 -0.088 -1.900
C -2.896 0.365 -0.642
C 2.307 -2.574 -0.152
C 2.314 -0.420 2.011
H -0.605 2.262 1.516
N 0.010 1.749 0.894
H 4.434 0.836 -0.150
C 4.273 -0.225 -0.348
H -4.781 0.591 0.394
C -2.903 1.745 -1.286
O -0.036 -0.068 -0.488
H 1.286 -2.870 0.091
H 1.307 -0.698 2.325
H -2.448 -0.344 -1.341
C 1.335 0.219 -0.855
H -1.896 2.073 -1.543
H -4.929 -0.109 -1.217
H 2.985 -3.189 0.441
H 5.045 -0.784 0.182
H 4.418 -0.392 -1.417
C -4.312 -0.091 -0.319
H 2.480 -2.805 -1.204
H -3.333 2.483 -0.605
H 1.508 1.293 -0.794
C -2.045 0.356 0.632
H 2.447 0.638 2.234
H -3.502 1.742 -2.196
H 3.024 -0.997 2.606
C -0.619 0.766 0.390
H -2.046 -0.649 1.059
H -4.320 -1.090 0.117
Si 2.566 -0.757 0.196
H -2.481 1.032 1.369
SMILES: CC(C)CC(=N)OC[Si](C)(C)C

31
C12H16ClNO
H 0.438 2.616 -3.387
N -2.427 -0.037 -0.393
H 1.970 2.806 -2.536
H -1.826 -2.314 0.920
C 0.951 -0.934 2.262
H 0.905 2.039 -0.426
C -1.083 1.910 -1.188
C -0.804 -2.233 1.258
C -0.378 -1.047 1.852
O -1.051 1.119 1.015
C 0.434 1.807 -1.383
H -1.124 0.630 2.958
H -1.336 2.913 -0.838
H 1.922 0.338 -1.935
C 1.396 -3.153 1.490
H 0.561 -0.341 -1.043
C -1.605 0.911 -0.197
H -0.246 -4.213 0.615
H 1.291 -0.016 2.724
H -2.349 -0.193 1.960
H -1.589 1.750 -2.142
C 0.843 0.398 -1.793
C 0.079 -3.292 1.076
C -1.309 0.119 2.017
C 1.845 -1.981 2.084
H 2.873 -1.899 2.404
H -2.735 -0.026 -1.359
H 0.366 0.121 -2.736
Cl 2.501 -4.469 1.266
C 0.887 2.829 -2.415
H 0.600 3.841 -2.127
SMILES: CC(C)CC(=N)OCc1ccc(Cl)cc1